Computed conformers (gas phase, atoms numbered as in the SMILES, hydrogens last, from a machine-learned potential, ±0.004 eV)

**CS[C@@H]1C[C@H](N)C[C@@]1(F)C(C)C**

conformer: shape, ΔE (eV)
1: C1-S2-C3-C4 52°; C4-C5-N6-H20 -65°; C7-C8-C10-C11 70°, 0.000
2: C1-S2-C3-C4 50°; C4-C5-N6-H20 61°; C7-C8-C10-C11 72°, 0.008
3: C1-S2-C3-C4 49°; C4-C5-N6-H20 -179°; C7-C8-C10-C11 71°, 0.034
4: C1-S2-C3-C4 -76°; C4-C5-N6-H20 -55°; C7-C8-C10-C11 72°, 0.036
5: C1-S2-C3-C4 -80°; C4-C5-N6-H20 -180°; C7-C8-C10-C11 71°, 0.072

**CS[C@@H]1C[C@H](N)C[C@]1(F)C(C)C**

1: C1-S2-C3-C4 -71°; C4-C5-N6-H20 -52°; C7-C8-C10-C11 58°, 0.000
2: C1-S2-C3-C4 -159°; C4-C5-N6-H20 -57°; C7-C8-C10-C11 50°, 0.045
3: C1-S2-C3-C4 -162°; C4-C5-N6-H20 -178°; C7-C8-C10-C11 62°, 0.072
4: C1-S2-C3-C4 -65°; C4-C5-N6-H20 178°; C7-C8-C10-C11 176°, 0.074
5: C1-S2-C3-C4 -159°; C4-C5-N6-H20 180°; C7-C8-C10-C11 173°, 0.074